Isomers of C6H9NO4, computed (gas phase, 298.15 K, from a machine-learned potential, ±0.5 kcal/mol)

{"isomer": "C=C(CO/C=C\\OC)[N+](=O)[O-]", "enthalpy_above_the_lowest_of_these_kcal_per_mol": 115.3}
{"isomer": "C=CCOC(=O)[C@@H](O)C(N)=O", "enthalpy_above_the_lowest_of_these_kcal_per_mol": 0.0}
{"isomer": "COCCOC(=O)OCC#N", "enthalpy_above_the_lowest_of_these_kcal_per_mol": 22.0}